Heats of reaction, computed (gas phase, 298.15 K, machine-learned potential, ±3 kJ/mol)

reaction,ΔH (kJ/mol),Gibbs energy of reaction (kJ/mol)
NCCSCCc1ccccc1 + O[N+](=O)[O-] -> NCCSCCc1cccc([N+](=O)[O-])c1 + O,-130.4,-122.3
FC(F)C1=CCC1 + ClCl -> FC(F)C1=CC(Cl)C1 + Cl,-123.7,-121.8
CCCC(=O)C[Si](C)(C)C + CO -> CCCC(O)(C[Si](C)(C)C)OC,-18.9,38.0
O=C(c1cccc(Cl)c1)C1CCC2CCNC2C1 + O[N+](=O)[O-] -> O=C(c1ccc([N+](=O)[O-])c(Cl)c1)C1CCC2CCNC2C1 + O,-92.6,-84.2
COC(=O)C=CC=NB(O)O + Cl -> COC(=O)CC(Cl)C=NB(O)O,-45.7,0.3
C#CCCC(O)(O)CC + ClCl -> C#CCCC(O)(O)C(C)Cl + Cl,-125.9,-124.2
NCNS(=O)(=O)c1cccc(N)c1 + ClCl -> NCNS(=O)(=O)c1cc(N)cc(Cl)c1 + Cl,-118.4,-116.0